**Conformers (calculated, gas phase, atoms numbered as in the SMILES, hydrogens last, machine-learned potential, ±0.4 kJ/mol)**

CN(C)/C=C/c1noc([N+](=O)[O-])n1

| conformer | shape | energy above the lowest (kJ/mol) |
| --- | --- | --- |
| 1 | C1-N2-C4-C5 7°; C4-C5-C6-N7 180°; O8-C9-N10-O11 2° | 0.0 |
| 2 | C1-N2-C4-C5 161°; C4-C5-C6-N7 -2°; O8-C9-N10-O11 4° | 7.2 |

N#CC/C=C/C(=O)O

| conformer | shape | energy above the lowest (kJ/mol) |
| --- | --- | --- |
| 1 | C2-C3-C4-C5 0°; C4-C5-C6-O7 0°; C5-C6-O8-H13 -180° | 0.0 |
| 2 | C2-C3-C4-C5 0°; C4-C5-C6-O7 179°; C5-C6-O8-H13 180° | 2.7 |
| 3 | C2-C3-C4-C5 -124°; C4-C5-C6-O7 2°; C5-C6-O8-H13 180° | 5.3 |
| 4 | C2-C3-C4-C5 124°; C4-C5-C6-O7 178°; C5-C6-O8-H13 179° | 6.2 |
| 5 | C2-C3-C4-C5 0°; C4-C5-C6-O7 0°; C5-C6-O8-H13 0° | 20.7 |

OB(O)n1nnc(/N=C(/C=C/c2ccccc2)c2ncc[nH]2)n1

| conformer | shape | energy above the lowest (kJ/mol) |
| --- | --- | --- |
| 1 | H24-O1-B2-O3 -180°; O1-B2-O3-H25 180°; O1-B2-N4-N5 180°; N6-C7-N8-C9 -27°; N8-C9-C10-C11 -2°; hydrogen bond N22-H···N6 1.82 Å | 0.0 |
| 2 | H24-O1-B2-O3 -180°; O1-B2-O3-H25 180°; O1-B2-N4-N5 1°; N6-C7-N8-C9 60°; N8-C9-C10-C11 172°; hydrogen bond N22-H···N6 1.97 Å | 5.6 |
| 3 | H24-O1-B2-O3 -178°; O1-B2-O3-H25 179°; O1-B2-N4-N5 -178°; N6-C7-N8-C9 -75°; N8-C9-C10-C11 176° | 16.8 |
| 4 | H24-O1-B2-O3 -180°; O1-B2-O3-H25 180°; O1-B2-N4-N5 180°; N6-C7-N8-C9 128°; N8-C9-C10-C11 165° | 23.0 |
| 5 | H24-O1-B2-O3 180°; O1-B2-O3-H25 180°; O1-B2-N4-N5 0°; N6-C7-N8-C9 119°; N8-C9-C10-C11 -19° | 27.0 |